Calculated effects of one substituent (isolated molecules, 298.15 K, machine-learned potential, ±0.5 kcal/mol)

Bond dissociation enthalpy

substituent,molecule,product,bond dissociation enthalpy (kcal/mol)
nitro,O=[N+]([O-])c1cccnc1[N+](=O)[O-],O=[N+]([O-])c1cc[c]nc1[N+](=O)[O-] + [H],110.2
acetyl,CC(=O)c1cccnc1[N+](=O)[O-],CC(=O)c1cc[c]nc1[N+](=O)[O-] + [H],109.6
methoxycarbonyl,COC(=O)c1cccnc1[N+](=O)[O-],COC(=O)c1cc[c]nc1[N+](=O)[O-] + [H],109.5
methyl,Cc1cccnc1[N+](=O)[O-],Cc1cc[c]nc1[N+](=O)[O-] + [H],109.4
4-aminophenyl,Nc1ccc(-c2cccnc2[N+](=O)[O-])cc1,Nc1ccc(-c2cc[c]nc2[N+](=O)[O-])cc1 + [H],109.4

substituent,molecule,product,bond dissociation enthalpy (kcal/mol)
amino,COCOCN,[CH2]OC + NC[O],88.3
methylsulfonyl,COCOCS(C)(=O)=O,[CH2]OC + CS(=O)(=O)C[O],91.5
4-nitrophenyl,COCOCc1ccc([N+](=O)[O-])cc1,[CH2]OC + [O]Cc1ccc([N+](=O)[O-])cc1,89.2
propargyl,C#CCCOCOC,C#CCC[O] + [CH2]OC,88.7
acetyl,COCOCC(C)=O,[CH2]OC + CC(=O)C[O],87.8

Proton affinity

substituent,molecule,product,proton affinity (kcal/mol)
bromo,O=C(CBr)Nc1cccc(Cl)c1,[OH+]=C(CBr)Nc1cccc(Cl)c1,203.6
H,CC(=O)Nc1cccc(Cl)c1,CC(=[OH+])Nc1cccc(Cl)c1,208.8
trifluoromethyl,O=C(CC(F)(F)F)Nc1cccc(Cl)c1,[OH+]=C(CC(F)(F)F)Nc1cccc(Cl)c1,201.8
phenyl,O=C(Cc1ccccc1)Nc1cccc(Cl)c1,[OH+]=C(Cc1ccccc1)Nc1cccc(Cl)c1,213.7
nitro,O=C(C[N+](=O)[O-])Nc1cccc(Cl)c1,O=[N+]([O-])CC(=[OH+])Nc1cccc(Cl)c1,199.5